Calculated electron affinities of radicals (gas phase, 298.15 K, from a machine-learned potential, ±2 kJ/mol)

| radical | anion | electron affinity (kJ/mol) |
| --- | --- | --- |
| CN(C)N1CCN(C[NH])CC1 | CN(C)N1CCN(C[NH-])CC1 | 108 |
| N#Cc1c[nH]cc1[NH] | N#Cc1c[nH]cc1[NH-] | 142 |
| COc1ccc(C2C[CH]C(=O)N2)cc1 | COc1ccc(C2C[CH-]C(=O)N2)cc1 | 152 |
| N#CC1=C[N]C=C1N | N#Cc1c[n-]cc1N | 243 |
| [C]#CC=COC | [C-]#CC=COC | 266 |
| COc1ccc(C2CCC(=O)[N]2)cc1 | COc1ccc(C2CCC(=O)[N-]2)cc1 | 274 |
| CC(=O)[C](NC(=O)c1ccccc1)C(=O)O | CC(=O)[C-](NC(=O)c1ccccc1)C(=O)O | 290 |
| CC(=O)C([N]C(=O)c1ccccc1)C(=O)O | CC(=O)C([N-]C(=O)c1ccccc1)C(=O)O | 379 |
| CC(=O)C(NC(=O)c1ccccc1)C([O])=O | CC(=O)C(NC(=O)c1ccccc1)C(=O)[O-] | 424 |